Computed enthalpies of isomers (gas phase, 298.15 K, ±0.4 kcal/mol)

C4H8F3NO2:

| isomer | ΔH relative to the lowest isomer listed (kcal/mol) |
| --- | --- |
| NCOCOCC(F)(F)F | 11.8 |
| NC[C@@H](CO)OC(F)(F)F | 0.0 |

C12H13NO3:

| isomer | ΔH relative to the lowest isomer listed (kcal/mol) |
| --- | --- |
| C=CO[C@@H](/C=C\C(=O)O)c1ccc(N)cc1 | 0.9 |
| C=CO[C@@H](/C=C/C(=O)O)c1ccc(N)cc1 | 0.0 |

C5H7F3O3:

| isomer | ΔH relative to the lowest isomer listed (kcal/mol) |
| --- | --- |
| CCOC(=O)[C@@H](O)C(F)(F)F | 0.7 |
| O=C(O)CCOCC(F)(F)F | 0.5 |
| C[C@@H](O)C(=O)OCC(F)(F)F | 0.0 |

C3HBrN2O3:

| isomer | ΔH relative to the lowest isomer listed (kcal/mol) |
| --- | --- |
| O=[N+]([O-])c1cc(Br)no1 | 25.7 |
| O=[N+]([O-])c1cc(Br)on1 | 25.2 |
| O=[N+]([O-])c1nc(Br)co1 | 4.5 |
| O=[N+]([O-])c1coc(Br)n1 | 0.0 |

C4H3FN2:

| isomer | ΔH relative to the lowest isomer listed (kcal/mol) |
| --- | --- |
| Fc1ccnnc1 | 29.9 |
| Fc1cccnn1 | 25.9 |
| Fc1cncnc1 | 9.9 |
| Fc1ncccn1 | 0.0 |

C10H13N3OS2:

| isomer | ΔH relative to the lowest isomer listed (kcal/mol) |
| --- | --- |
| N[C@@]12CSC[C@H]1SC[C@H]2Oc1cccnn1 | 5.0 |
| N[C@@]12CSC[C@H]1SC[C@@H]2Oc1cccnn1 | 3.3 |
| N[C@@]12CSC[C@@H]1SC[C@@H]2Oc1cccnn1 | 0.7 |
| N[C@@]12CSC[C@@H]1SC[C@H]2Oc1cccnn1 | 0.0 |

C8H17N3:

| isomer | ΔH relative to the lowest isomer listed (kcal/mol) |
| --- | --- |
| C1C[C@@H]2CNCN[C@H]2CCN1 | 4.6 |
| CN[C@@H]1CC[C@@H]2CNCN[C@@H]21 | 2.6 |
| C1CN[C@@H]2CCNCN[C@H]2C1 | 1.6 |
| C1CN[C@@H]2NCCC[C@H]2NC1 | 0.0 |

C2H5N5O2:

| isomer | ΔH relative to the lowest isomer listed (kcal/mol) |
| --- | --- |
| ONCOc1nnn[nH]1 | 45.2 |
| N[C@@H](O)n1nnc(O)n1 | 0.0 |